# Tautomeric equilibria, computed (gas phase, 298.15 K, ±0.014 to 0.03 eV)

{"tautomer_a": "FC(F)c1nc[nH]n1", "tautomer_b": "FC(F)c1ncn[nH]1", "delta_h_a_to_b_ev": -0.031, "delta_g_a_to_b_ev": -0.034}
{"tautomer_a": "FC(F)c1nnc[nH]1", "tautomer_b": "FC(F)c1ncn[nH]1", "delta_h_a_to_b_ev": -0.203, "delta_g_a_to_b_ev": -0.200}
{"tautomer_a": "CC(=O)NC(=O)C=C(C)O", "tautomer_b": "CC(=O)C=C(O)NC(C)=O", "delta_h_a_to_b_ev": 0.148, "delta_g_a_to_b_ev": 0.125}
{"tautomer_a": "CC(=O)CC(O)=NC(C)=O", "tautomer_b": "CC(=O)C=C(O)NC(C)=O", "delta_h_a_to_b_ev": -0.370, "delta_g_a_to_b_ev": -0.360}
{"tautomer_a": "C=C(O)N=C(O)CC(C)=O", "tautomer_b": "CC(=O)C=C(O)NC(C)=O", "delta_h_a_to_b_ev": -1.269, "delta_g_a_to_b_ev": -1.285}
{"tautomer_a": "C=C(O)N=C(O)C=C(C)O", "tautomer_b": "CC(=O)C=C(O)NC(C)=O", "delta_h_a_to_b_ev": -1.357, "delta_g_a_to_b_ev": -1.398}
{"tautomer_a": "C=C(C)CC(CN)OC(=C)O", "tautomer_b": "C=C(C)CC(CN)OC(C)=O", "delta_h_a_to_b_ev": -1.091, "delta_g_a_to_b_ev": -1.137}
{"tautomer_a": "CC(O)=NCC(O)=Nc1cccc(C(C)(C)C)c1", "tautomer_b": "CC(=O)NCC(=O)Nc1cccc(C(C)(C)C)c1", "delta_h_a_to_b_ev": -1.106, "delta_g_a_to_b_ev": -1.138}
{"tautomer_a": "CC(O)=NCC(=O)Nc1cccc(C(C)(C)C)c1", "tautomer_b": "CC(=O)NCC(=O)Nc1cccc(C(C)(C)C)c1", "delta_h_a_to_b_ev": -0.546, "delta_g_a_to_b_ev": -0.531}
{"tautomer_a": "CC(=O)NCC(O)=Nc1cccc(C(C)(C)C)c1", "tautomer_b": "CC(=O)NCC(=O)Nc1cccc(C(C)(C)C)c1", "delta_h_a_to_b_ev": -0.553, "delta_g_a_to_b_ev": -0.564}
{"tautomer_a": "CC(=O)NC=C(O)Nc1cccc(C(C)(C)C)c1", "tautomer_b": "CC(=O)NCC(=O)Nc1cccc(C(C)(C)C)c1", "delta_h_a_to_b_ev": -0.956, "delta_g_a_to_b_ev": -0.978}
{"tautomer_a": "N=C1CC=C([N+](=O)[O-])S1", "tautomer_b": "Nc1ccc([N+](=O)[O-])s1", "delta_h_a_to_b_ev": -0.505, "delta_g_a_to_b_ev": -0.496}
{"tautomer_a": "Clc1nnc(Cl)[nH]1", "tautomer_b": "Clc1n[nH]c(Cl)n1", "delta_h_a_to_b_ev": -0.292, "delta_g_a_to_b_ev": -0.304}